**Isomers, computed (gas phase, 298.15 K, machine-learned potential, ±1 kJ/mol)**

C11H18O2S

isomer,ΔH relative to the lowest isomer listed (kJ/mol)
CS(=O)(=O)[C@H]1CCC=C[C@H]1C1CCC1,4.7
CS(=O)(=O)[C@H]1CCC=C[C@@H]1C1CCC1,0.0

C18H22N4O

isomer,ΔH relative to the lowest isomer listed (kJ/mol)
O=C(Nc1nncc2ccccc12)N[C@H]1CCCC[C@H]2C[C@@H]2C1,28.7
O=C(Nc1nncc2ccccc12)N[C@H]1CCCC[C@@H]2C[C@@H]2C1,0.0
O=C(Nc1nncc2ccccc12)N[C@H]1CCCC[C@@H]2C[C@H]2C1,14.9
O=C(Nc1nncc2ccccc12)N[C@H]1CCCC[C@H]2C[C@H]2C1,0.9

C10H10N2O

isomer,ΔH relative to the lowest isomer listed (kJ/mol)
N#C/C=C\[C@H](O)c1ccc(N)cc1,2.4
N#C/C=C/[C@H](O)c1ccc(N)cc1,0.0

C6H7N3O3

isomer,ΔH relative to the lowest isomer listed (kJ/mol)
O=[N+]([O-])Cc1cc(/C=N/O)c[nH]1,1.6
O=[N+]([O-])Cc1cc(/C=N\O)c[nH]1,0.0